**Conformers (calculated, gas phase, atoms numbered as in the SMILES, hydrogens last, ±0.4 kJ/mol)**

CC(=O)Oc1cccc(C(=O)CC2CC2)c1:

| conformer | shape | relative energy (kJ/mol) |
| --- | --- | --- |
| 1 | C1-C2-O4-C5 180°; C2-O4-C5-C6 -127°; C8-C9-C10-O11 -8°; C9-C10-C12-C13 -70°; C10-C12-C13-C14 -76° | 0.00 |
| 2 | C1-C2-O4-C5 179°; C2-O4-C5-C6 -130°; C8-C9-C10-O11 -7°; C9-C10-C12-C13 -172°; C10-C12-C13-C14 156° | 1.60 |
| 3 | C1-C2-O4-C5 -179°; C2-O4-C5-C6 -63°; C8-C9-C10-O11 -176°; C9-C10-C12-C13 175°; C10-C12-C13-C14 -88° | 1.85 |
| 4 | C1-C2-O4-C5 179°; C2-O4-C5-C6 125°; C8-C9-C10-O11 -1°; C9-C10-C12-C13 -176°; C10-C12-C13-C14 157° | 2.07 |
| 5 | C1-C2-O4-C5 -178°; C2-O4-C5-C6 -60°; C8-C9-C10-O11 176°; C9-C10-C12-C13 -75°; C10-C12-C13-C14 -76° | 2.26 |

CC(=O)Oc1cccc(C(=O)CC=O)c1:

| conformer | shape | relative energy (kJ/mol) |
| --- | --- | --- |
| 1 | C1-C2-O4-C5 -178°; C2-O4-C5-C6 -126°; C8-C9-C10-O11 -10°; C9-C10-C12-C13 85°; C10-C12-C13-O14 -114° | 0.00 |
| 2 | C1-C2-O4-C5 -179°; C2-O4-C5-C6 64°; C8-C9-C10-O11 171°; C9-C10-C12-C13 83°; C10-C12-C13-O14 -117° | 0.94 |
| 3 | C1-C2-O4-C5 -179°; C2-O4-C5-C6 -57°; C8-C9-C10-O11 171°; C9-C10-C12-C13 82°; C10-C12-C13-O14 -118° | 1.20 |
| 4 | C1-C2-O4-C5 177°; C2-O4-C5-C6 59°; C8-C9-C10-O11 -10°; C9-C10-C12-C13 84°; C10-C12-C13-O14 -116° | 1.51 |
| 5 | C1-C2-O4-C5 -180°; C2-O4-C5-C6 -129°; C8-C9-C10-O11 -3°; C9-C10-C12-C13 -178°; C10-C12-C13-O14 -127° | 2.16 |

CC(=O)c1cccc(C(=O)CC#N)c1:

| conformer | shape | relative energy (kJ/mol) |
| --- | --- | --- |
| 1 | C1-C2-C4-C5 -174°; C7-C8-C9-O10 -3°; C8-C9-C11-C12 -60° | 0.00 |
| 2 | C1-C2-C4-C5 -177°; C7-C8-C9-O10 -175°; C8-C9-C11-C12 62° | 0.40 |
| 3 | C1-C2-C4-C5 -6°; C7-C8-C9-O10 -11°; C8-C9-C11-C12 -62° | 1.35 |
| 4 | C1-C2-C4-C5 -1°; C7-C8-C9-O10 0°; C8-C9-C11-C12 180° | 1.68 |
| 5 | C1-C2-C4-C5 0°; C7-C8-C9-O10 172°; C8-C9-C11-C12 -60° | 4.80 |

CC(=O)c1cccc(C(=O)CC(C)C)c1:

| conformer | shape | relative energy (kJ/mol) |
| --- | --- | --- |
| 1 | C1-C2-C4-C5 179°; C7-C8-C9-O10 -174°; C8-C9-C11-C12 171°; C9-C11-C12-C13 168° | 0.00 |
| 2 | C1-C2-C4-C5 0°; C7-C8-C9-O10 -5°; C8-C9-C11-C12 -171°; C9-C11-C12-C13 69° | 0.16 |
| 3 | C1-C2-C4-C5 2°; C7-C8-C9-O10 -4°; C8-C9-C11-C12 -76°; C9-C11-C12-C13 174° | 1.06 |
| 4 | C1-C2-C4-C5 -180°; C7-C8-C9-O10 175°; C8-C9-C11-C12 -74°; C9-C11-C12-C13 -63° | 1.46 |
| 5 | C1-C2-C4-C5 178°; C7-C8-C9-O10 0°; C8-C9-C11-C12 176°; C9-C11-C12-C13 -71° | 1.76 |

CC(=O)c1cccc(C(=O)CC(N)=O)c1:

| conformer | shape | relative energy (kJ/mol) |
| --- | --- | --- |
| 1 | C1-C2-C4-C5 -179°; C7-C8-C9-O10 13°; C8-C9-C11-C12 -83°; C9-C11-C12-N13 -65°; C11-C12-N13-H24 173° | 0.00 |
| 2 | C1-C2-C4-C5 -180°; C7-C8-C9-O10 -165°; C8-C9-C11-C12 -87°; C9-C11-C12-N13 -62°; C11-C12-N13-H24 173° | 2.20 |
| 3 | C1-C2-C4-C5 -179°; C7-C8-C9-O10 -173°; C8-C9-C11-C12 168°; C9-C11-C12-N13 23°; C11-C12-N13-H24 -177°; hydrogen bond N13-H···O10 1.94 Å | 4.67 |

CC(=O)c1cccc(C(=O)CCO)c1:

| conformer | shape | relative energy (kJ/mol) |
| --- | --- | --- |
| 1 | C1-C2-C4-C5 -180°; C7-C8-C9-O10 -177°; C8-C9-C11-C12 177°; C9-C11-C12-O13 64°; C11-C12-O13-H25 -68°; hydrogen bond O13-H···O10 2.16 Å | 0.00 |
| 2 | C1-C2-C4-C5 2°; C7-C8-C9-O10 1°; C8-C9-C11-C12 -179°; C9-C11-C12-O13 -63°; C11-C12-O13-H25 67°; hydrogen bond O13-H···O10 2.16 Å | 0.00 |
| 3 | C1-C2-C4-C5 -177°; C7-C8-C9-O10 3°; C8-C9-C11-C12 178°; C9-C11-C12-O13 65°; C11-C12-O13-H25 -68°; hydrogen bond O13-H···O10 2.17 Å | 1.74 |
| 4 | C1-C2-C4-C5 1°; C7-C8-C9-O10 -174°; C8-C9-C11-C12 177°; C9-C11-C12-O13 65°; C11-C12-O13-H25 -68°; hydrogen bond O13-H···O10 2.17 Å | 5.11 |
| 5 | C1-C2-C4-C5 1°; C7-C8-C9-O10 0°; C8-C9-C11-C12 180°; C9-C11-C12-O13 179°; C11-C12-O13-H25 179° | 10.78 |